**Reaction energies (computed, gas phase, 298.15 K, ±4 kJ/mol)**

reaction,ΔH (kJ/mol),ΔG (kJ/mol)
COC(=O)c1cccc(C(=O)NCC(F)(F)F)c1 + chlorine (ClCl) → O=C(NCC(F)(F)F)c1cccc(C(=O)OCCl)c1 + hydrogen chloride (Cl),-114,-110
COC(=O)c1cccc(C(=O)NCC(F)(F)F)c1 + chlorine (ClCl) → COC(=O)c1cccc(C(=O)NCC(F)(F)F)c1Cl + hydrogen chloride (Cl),-87,-83
COC(=O)c1cccc(C(=O)NCC(F)(F)F)c1 + nitric acid (O[N+](=O)[O-]) → COC(=O)c1cc(C(=O)NCC(F)(F)F)ccc1[N+](=O)[O-] + water (O),-93,-87
COC(=O)c1cccc(C(=O)NCC(F)(F)F)c1 + methane (C) → CC(F)(F)F + CNC(=O)c1cccc(C(=O)OC)c1,2,-9
COC(=O)c1cccc(C(=O)NCC(F)(F)F)c1 + methane (C) → methyl formate (COC=O) + Cc1cccc(C(=O)NCC(F)(F)F)c1,40,27
COC(=O)c1cccc(C(=O)NCC(F)(F)F)c1 + water (O) → methanol (CO) + O=C(O)c1cccc(C(=O)NCC(F)(F)F)c1,22,16
COC(=O)c1cccc(C(=O)NCC(F)(F)F)c1 + water (O) → COC(=O)c1cccc(C(=O)O)c1 + NCC(F)(F)F,13,5
COC(=O)c1cccc(C(=O)NCC(F)(F)F)c1 + nitric acid (O[N+](=O)[O-]) → COC(=O)c1cccc(C(=O)NCC(F)(F)F)c1[N+](=O)[O-] + water (O),-85,-77
CSCC(=O)C=CC[N+](=O)[O-] + water (O) → CSCC(O)(O)C=CC[N+](=O)[O-],-23,26
CSCC(=O)C=CC[N+](=O)[O-] + hydrogen ([H][H]) → CSCC(O)C=CC[N+](=O)[O-],-62,-26
CSCC(=O)C=CC[N+](=O)[O-] + hydrogen ([H][H]) → CSCC(=O)CCC[N+](=O)[O-],-131,-94
CSCC(=O)C=CC[N+](=O)[O-] + 3 hydrogen ([H][H]) → CSCC(=O)C=CCN + 2 water (O),-441,-429
CSCC(=O)C=CC[N+](=O)[O-] + hydrogen bromide (Br) → CSCC(=O)CC(Br)C[N+](=O)[O-],-69,-22
CSCC(=O)C=CC[N+](=O)[O-] + hydrogen chloride (Cl) → CSCC(=O)CC(Cl)C[N+](=O)[O-],-60,-13
CSCC(=O)C=CC[N+](=O)[O-] + hydrogen cyanide (C#N) → CSCC(O)(C#N)C=CC[N+](=O)[O-],-39,9
CSCC(=O)C=CC[N+](=O)[O-] + bromine (BrBr) → CSCC(=O)C(Br)C(Br)C[N+](=O)[O-],-103,-53